Geometry (calculated, gas phase, Å, at the energy minimum):

42
C12H21BrF4N2OSi
C -0.4872 -1.2292 -3.7308
F -2.7347 1.0635 3.5568
O 1.2229 2.6025 -1.3570
C -0.2398 -0.2842 1.3181
H -1.0876 -0.4163 -4.1429
H 1.7127 1.2360 2.3443
H -2.1703 0.5281 0.9032
C -1.6490 -0.4210 0.7700
H -1.1680 -1.9619 -3.2981
F 0.3059 -1.6115 1.3272
C -1.8171 0.5336 4.3688
H 1.4510 1.3842 -3.8277
C 1.6967 -1.9983 -1.7091
N -0.1351 0.2783 2.6153
H -0.2448 -0.8772 4.3847
H -1.5146 -1.2007 3.2186
C 0.5177 0.4976 0.2458
N -0.1234 2.7068 -1.7582
H -2.2173 -1.2096 1.2584
H 1.5533 0.1669 0.1991
H -2.2727 -0.6014 -1.3241
H 1.1761 1.0923 4.0094
H 2.5374 -1.6341 -1.1176
H 1.8284 -0.3309 3.1706
C -0.8942 -0.4142 3.6390
Br -2.5517 1.7995 -2.2140
F -1.1546 1.5471 4.9370
H 1.0784 -2.6141 -1.0572
C 1.2253 0.5753 3.0550
C -0.2560 0.2795 -1.0991
H 2.7419 0.8862 -2.7343
H 2.4110 -0.0507 -4.1974
C -1.3904 -0.7024 -0.7015
H 0.5177 1.5470 0.5204
C 1.9519 0.5216 -3.3881
Si 0.7541 -0.5879 -2.4898
H 1.5494 3.4800 -1.5713
H -1.0339 -1.7283 -0.8010
C -0.7562 1.6072 -1.6092
H 0.0356 -1.7090 -4.5602
H 2.1010 -2.6368 -2.4970
F -2.4697 -0.1136 5.3439
SMILES: CN(CC(F)(F)F)[C@@]1(F)CC[C@](/C(Br)=N\O)([Si](C)(C)C)C1

23
C8H13NO
H -1.7747 2.4899 -1.5146
N -1.1851 5.3409 -0.3084
C -1.0329 4.2645 -0.7015
H -1.5365 -1.7747 -0.5196
H 1.1419 -2.5409 2.0281
C 0.5523 -1.8169 0.0757
C -0.8792 -2.3350 0.1424
C -0.0335 0.5934 -0.5355
H 1.4328 -3.6863 0.7218
H -0.1588 2.9079 -2.0258
H 2.4963 -2.2931 0.9245
C -0.2527 2.0155 -0.0612
H 1.6601 -0.0168 0.5450
C 1.4616 -2.6303 0.9879
C -0.8263 2.8940 -1.1662
H 0.1729 -0.1775 1.4413
H -0.9219 1.9928 0.8014
H -0.9227 -3.3837 -0.1498
H -1.2636 -2.2583 1.1620
O -0.3478 0.2522 -1.6542
H 0.6950 2.4156 0.3048
H 0.9048 -1.9097 -0.9533
C 0.6180 -0.3435 0.4551
SMILES: CC(C)CC(=O)CCC#N

32
C12H17N3
N 1.3436 -1.1681 -0.0640
C -1.6956 3.9727 0.1913
H -0.5270 -1.7492 0.5897
N 3.0286 1.4522 -1.4544
H -2.0703 6.1754 -0.1927
C -0.6192 1.8984 -0.6854
C -0.2147 -2.9319 -1.2121
H 0.3962 -0.2366 -1.7325
H -1.1263 -2.5817 -1.6914
C 0.3098 -2.1752 0.0380
H -2.3845 2.0359 0.5156
C 0.5193 1.3283 1.2438
N -0.0197 0.7651 0.0044
C 0.7224 -3.5276 0.6343
H -1.2350 1.5697 -1.5213
C -1.4321 2.5592 0.4334
H 2.1671 -1.5584 -0.5056
H -1.2702 -4.2872 0.1430
H -0.0164 -5.1448 -0.7695
C -0.5900 2.2774 1.7093
H 0.1394 2.6021 -1.0579
H 0.7464 0.5371 1.9521
C 2.1196 0.7973 -1.1673
H -1.2126 1.8150 2.4711
H 0.5765 -3.0281 -1.9583
C -1.8937 5.1442 -0.0137
C 0.9115 0.0084 -0.7929
H 0.6100 -3.6703 1.7059
C -0.2912 -4.1933 -0.3229
H -0.1804 3.1964 2.1197
H 1.7459 -3.7716 0.3446
H 1.4429 1.8894 1.0458
SMILES: C#C[C@@H]1CCN([C@@H](C#N)NC2CCC2)C1

13
C4H6N2O
N 1.1371 0.9721 0.6073
H -2.0038 -0.2918 2.0860
C 0.7351 -0.6248 -1.2682
H 0.7690 -1.6995 -1.0909
N -1.0917 -0.1400 -3.0798
C 0.4428 0.0786 0.0391
H 1.9526 1.2025 0.0522
C -1.0876 0.2117 1.8016
H 1.7008 -0.3073 -1.6534
O -0.6898 -0.3934 0.5679
H -1.2563 1.2759 1.6589
H -0.3156 0.0733 2.5539
C -0.2925 -0.3573 -2.2744
SMILES: COC(=N)CC#N